## Proton affinities (calculated, gas phase, 298.15 K, from a machine-learned potential, ±0.02 eV)

### Cc1ncn(CO)n1

| ion formed | atom | proton affinity (eV) |
| --- | --- | --- |
| Cc1nn(CO)c[nH+]1 | N | 9.566 |
| Cc1ncn(CO)[nH+]1 | N | 9.136 |

### Cc1ncnc(Br)n1

| ion formed | atom | proton affinity (eV) |
| --- | --- | --- |
| Cc1nc(Br)nc[nH+]1 | N | 8.910 |
| Cc1ncnc(Br)[nH+]1 | N | 8.868 |
| Cc1nc[nH+]c(Br)n1 | N | 8.866 |

### Cc1ncnc(NO)n1

| ion formed | atom | proton affinity (eV) |
| --- | --- | --- |
| Cc1nc(NO)nc[nH+]1 | N | 9.572 |
| Cc1nc[nH+]c(NO)n1 | N | 9.374 |
| Cc1ncnc(NO)[nH+]1 | N | 9.374 |
| Cc1ncnc([NH2+]O)n1 | N | 8.549 |

### Cc1ncncc1Cl

| ion formed | atom | proton affinity (eV) |
| --- | --- | --- |
| Cc1nc[nH+]cc1Cl | N | 9.199 |
| Cc1[nH+]cncc1Cl | N | 9.190 |

### Cc1ncncn1

| ion formed | atom | proton affinity (eV) |
| --- | --- | --- |
| Cc1nc[nH+]cn1 | N | 8.972 |
| Cc1ncnc[nH+]1 | N | 8.972 |